**Enthalpies of isomers (computed, isolated molecules, 298.15 K)**

C15H17N3O4S2 (±0.3 kcal/mol)

isomer,enthalpy above the lowest of these (kcal/mol)
O=S(=O)(Nc1cccnc1)[C@H]1OCS[C@H]1Cc1ncccc1CO,2.9
O=S(=O)(Nc1cccnc1)[C@H]1OCS[C@@H]1Cc1ncccc1CO,0.0

C11H14N4O2S (±0.3 kcal/mol)

isomer,enthalpy above the lowest of these (kcal/mol)
O/N=C\c1c[nH]cc1CCCN(O)c1cnsc1,0.8
O/N=C/c1c[nH]cc1CCCN(O)c1cnsc1,0.0

C10H13NO4S (±0.7 kcal/mol)

isomer,enthalpy above the lowest of these (kcal/mol)
COCC(=O)Nc1cccc(S(C)(=O)=O)c1,10.8
CC(=O)Oc1cccc(NCS(C)(=O)=O)c1,5.8
COc1cccc(NC(=O)CS(C)(=O)=O)c1,5.6
COC(=O)c1cccc(NCS(C)(=O)=O)c1,4.9
CS(=O)(=O)CC(=O)Nc1cccc(CO)c1,0.2
CS(=O)(=O)c1cccc(NC(=O)CCO)c1,0.0

C10H19NS (±0.2 kcal/mol)

isomer,enthalpy above the lowest of these (kcal/mol)
C1CC[C@H]2NCCC[C@H]2CSC1,2.3
C1CC[C@H]2NCCC[C@@H]2CSC1,0.0

C14H26O (±0.7 kcal/mol)

isomer,enthalpy above the lowest of these (kcal/mol)
CCO[C@H]1CCC[C@H]2CCCC[C@@H]2CC1,2.4
CC(C)(C)[C@H]1CCC[C@H]2OCCCC[C@H]21,0.0

C12H23N3O2S2 (±0.3 kcal/mol)

isomer,enthalpy above the lowest of these (kcal/mol)
O=S(=O)(N[C@H]1CC[C@H]2CCNC[C@H]2S1)[C@@H]1CCNC1,2.8
O=S(=O)(N[C@H]1CC[C@H]2CCNC[C@@H]2S1)[C@H]1CCNC1,2.0
O=S(=O)(N[C@H]1CC[C@@H]2CCNC[C@H]2S1)[C@H]1CCNC1,0.4
O=S(=O)(N[C@H]1CC[C@H]2CCNC[C@@H]2S1)[C@@H]1CCNC1,0.0

C13H17NO3S (±0.3 kcal/mol)

isomer,enthalpy above the lowest of these (kcal/mol)
O=C[C@H]1CCCC[C@H]1S(=O)(=O)Nc1ccccc1,1.5
O=C[C@H]1CCCC[C@@H]1S(=O)(=O)Nc1ccccc1,0.0

C6H11N2P (±0.19 kcal/mol)

isomer,enthalpy above the lowest of these (kcal/mol)
CP(C)C/N=C\CC#N,3.4
CP(C)C/N=C/CC#N,0.0